Calculated electron affinities of radicals (isolated molecules, 298.15 K, ±0.02 eV):

| radical | anion | electron affinity (eV) |
| --- | --- | --- |
| CCCCC(C)[NH] | CCCCC(C)[NH-] | 0.898 |
| CC([NH])=N | CC(=N)[NH-] | 1.976 |
| CCOC(=O)[C](O)CN | CCOC(=O)[C-](O)CN | 1.331 |
| CCOC(=O)C([O])CN | CCOC(=O)C([O-])CN | 2.496 |
| CCOC(=O)C(O)C[NH] | CCOC(=O)C(O)C[NH-] | 1.619 |